# Effects of one substituent (computed, isolated molecules, 298.15 K, ±0.5 kcal/mol)

## Bond dissociation enthalpy

substituent	molecule	product	bond dissociation enthalpy (kcal/mol)
dimethylamino	CC(=O)c1cccc(N(C)C)n1	CC(=O)c1cc[c]c(N(C)C)n1 + [H]	111.5
phenyl	CC(=O)c1cccc(-c2ccccc2)n1	CC(=O)c1cc[c]c(-c2ccccc2)n1 + [H]	112.0
isopropyl	CC(=O)c1cccc(C(C)C)n1	CC(=O)c1cc[c]c(C(C)C)n1 + [H]	113.1
benzyl	CC(=O)c1cccc(Cc2ccccc2)n1	CC(=O)c1cc[c]c(Cc2ccccc2)n1 + [H]	113.2
aminomethyl	CC(=O)c1cccc(CN)n1	CC(=O)c1cc[c]c(CN)n1 + [H]	113.2
ethynyl	C#Cc1cccc(C(C)=O)n1	C#Cc1[c]ccc(C(C)=O)n1 + [H]	114.2
bromo	CC(=O)c1cccc(Br)n1	CC(=O)c1cc[c]c(Br)n1 + [H]	114.7
trifluoromethyl	CC(=O)c1cccc(C(F)(F)F)n1	CC(=O)c1cc[c]c(C(F)(F)F)n1 + [H]	114.8
chloro	CC(=O)c1cccc(Cl)n1	CC(=O)c1cc[c]c(Cl)n1 + [H]	114.9
methoxy	COc1cccc(C(C)=O)n1	COc1[c]ccc(C(C)=O)n1 + [H]	114.9
nitro	CC(=O)c1cccc([N+](=O)[O-])n1	CC(=O)c1cc[c]c([N+](=O)[O-])n1 + [H]	115.7
methylsulfonyl	CC(=O)c1cccc(S(C)(=O)=O)n1	CC(=O)c1cc[c]c(S(C)(=O)=O)n1 + [H]	116.2

substituent	molecule	product	bond dissociation enthalpy (kcal/mol)
tert-butyl	CC(=O)CCc1cccc(C(C)(C)C)c1	CC(=O)C[CH]c1cccc(C(C)(C)C)c1 + [H]	88.1
methyl	CC(=O)CCc1cccc(C)c1	CC(=O)C[CH]c1cccc(C)c1 + [H]	88.1
hydroxy	CC(=O)CCc1cccc(O)c1	CC(=O)C[CH]c1cccc(O)c1 + [H]	88.2
cyclopropyl	CC(=O)CCc1cccc(C2CC2)c1	CC(=O)C[CH]c1cccc(C2CC2)c1 + [H]	88.4
H	CC(=O)CCc1ccccc1	CC(=O)C[CH]c1ccccc1 + [H]	88.4
acetoxy	CC(=O)CCc1cccc(OC(C)=O)c1	CC(=O)C[CH]c1cccc(OC(C)=O)c1 + [H]	88.5
bromo	CC(=O)CCc1cccc(Br)c1	CC(=O)C[CH]c1cccc(Br)c1 + [H]	88.8
phenyl	CC(=O)CCc1cccc(-c2ccccc2)c1	CC(=O)C[CH]c1cccc(-c2ccccc2)c1 + [H]	88.8
nitro	CC(=O)CCc1cccc([N+](=O)[O-])c1	CC(=O)C[CH]c1cccc([N+](=O)[O-])c1 + [H]	88.9
formyl	CC(=O)CCc1cccc(C=O)c1	CC(=O)C[CH]c1cccc(C=O)c1 + [H]	88.9
methylsulfonyl	CC(=O)CCc1cccc(S(C)(=O)=O)c1	CC(=O)C[CH]c1cccc(S(C)(=O)=O)c1 + [H]	88.9
acetyl	CC(=O)CCc1cccc(C(C)=O)c1	CC(=O)C[CH]c1cccc(C(C)=O)c1 + [H]	89.2

## Deprotonation enthalpy

substituent	molecule	product	deprotonation enthalpy (kcal/mol)
nitro	O=[N+]([O-])C1C=CCC=C1	O=[N+]([O-])[C-]1C=CCC=C1	336.4
formyl	O=CC1C=CCC=C1	O=C[C-]1C=CCC=C1	341.8
carboxy	O=C(O)C1C=CCC=C1	O=C(O)[C-]1C=CCC=C1	345.4
acetyl	CC(=O)C1C=CCC=C1	CC(=O)[C-]1C=CCC=C1	346.4
cyano	N#CC1C=CCC=C1	N#C[C-]1C=CCC=C1	346.8
methoxycarbonyl	COC(=O)C1C=CCC=C1	COC(=O)[C-]1C=CCC=C1	348.0
methylsulfonyl	CS(=O)(=O)C1C=CCC=C1	CS(=O)(=O)[C-]1C=CCC=C1	349.3
carbamoyl	NC(=O)C1C=CCC=C1	NC(=O)[C-]1C=CCC=C1	352.3
methylsulfinyl	CS(=O)C1C=CCC=C1	CS(=O)[C-]1C=CCC=C1	357.0